**Tautomers, computed (gas phase, 298.15 K, from a machine-learned potential, ±0.6 kcal/mol)**

tautomer A: tautomer B | ΔH (A to B) (kcal/mol) | ΔG (A to B) (kcal/mol)
- C=Cc1cccc(N=C(O)CSC)c1: C=Cc1cccc(NC(=O)CSC)c1 | -13.1 | -13.1
- C=Cc1cccc(NC(O)=CSC)c1: C=Cc1cccc(NC(=O)CSC)c1 | -21.7 | -21.5
- CC(=O)CC(O)=Nc1cccc(Br)c1: CC(=O)CC(=O)Nc1cccc(Br)c1 | -12.1 | -12.1
- C=C(O)CC(O)=Nc1cccc(Br)c1: CC(=O)CC(=O)Nc1cccc(Br)c1 | -23.1 | -23.9
- C=C(O)C=C(O)Nc1cccc(Br)c1: CC(=O)CC(=O)Nc1cccc(Br)c1 | -29.1 | -29.7
- C=C(O)CC(=O)Nc1cccc(Br)c1: CC(=O)CC(=O)Nc1cccc(Br)c1 | -11.9 | -12.9